**Computed reaction energies (gas phase, 298.15 K, ±3 kJ/mol)**

reaction	type	heat of reaction (kJ/mol)
Nc1cccnc1Cl + ClCl → Nc1ccc(Cl)nc1Cl + Cl	chlorination of the aromatic ring	-124
Nc1cccnc1Cl + O[N+](=O)[O-] → Nc1cc([N+](=O)[O-])cnc1Cl + O	nitration of the aromatic ring with nitric acid	-118
Nc1cccnc1Cl + ClCl → Nc1cc(Cl)cnc1Cl + Cl	chlorination of the aromatic ring	-118
Nc1cccnc1Cl + O[N+](=O)[O-] → Nc1c([N+](=O)[O-])ccnc1Cl + O	nitration of the aromatic ring with nitric acid	-123
C=CC(OC)OC=N + ClCl → C=CC(OC=N)OCCl + Cl	chlorination of a saturated carbon	-133
C=CC(OC)OC=N + Br → COC(OC=N)C(C)Br	addition of hydrogen bromide to the C=C bond	-86
C=CC(OC)OC=N + Cl → COC(CCCl)OC=N	addition of hydrogen chloride to the C=C bond	-74
C=CC(OC)OC=N + C → C=C + COC(C)OC=N	exchange of groups with methane	7